Computed bond strengths (gas phase, 298.15 K, machine-learned potential, ±0.5 kcal/mol):

C=CC(C#CC)N=C=O:

bond: radicals formed; bond dissociation enthalpy (kcal/mol)
- C-C: [C]#CC(C=C)N=C=O + [CH3] (methyl radical); 126.9
- C-H: [CH]=CC(C#CC)N=C=O + [H] (hydrogen atom); 112.1
- C-H: C=[C]C(C#CC)N=C=O + [H] (hydrogen atom); 110.8
- C-C: C=C[CH]N=C=O + [C]#CC; 101.8
- C-H: [CH2]C#CC(C=C)N=C=O + [H] (hydrogen atom); 91.8
- C-C: [CH]=C (vinyl radical) + CC#C[CH]N=C=O; 82.9
- C-H: C=C[C](C#CC)N=C=O + [H] (hydrogen atom); 71.3
- C-N: C=C[CH]C#CC + [N]=C=O; 67.1

C=CC(C)N=C=O:

- C-H: [CH]=CC(C)N=C=O + [H] (hydrogen atom); 111.8
- C-H: C=[C]C(C)N=C=O + [H] (hydrogen atom); 109.0
- C-H: [CH2]C(C=C)N=C=O + [H] (hydrogen atom); 103.5
- C-C: [CH]=C (vinyl radical) + C[CH]N=C=O; 93.1
- C-H: C=C[C](C)N=C=O + [H] (hydrogen atom); 78.3
- C-N: C=C[CH]C + [N]=C=O; 77.1
- C-C: C=C[CH]N=C=O + [CH3] (methyl radical); 71.4

C=CC(C=O)N=C=O:

- C-H: [CH]=CC(C=O)N=C=O + [H] (hydrogen atom); 112.1
- C-H: C=[C]C(C=O)N=C=O + [H] (hydrogen atom); 109.9
- C-H: C=CC([C]=O)N=C=O + [H] (hydrogen atom); 90.4
- C-C: [CH]=C (vinyl radical) + O=C=N[CH]C=O; 81.8
- C-N: C=C[CH]C=O + [N]=C=O; 71.0
- C-H: C=C[C](C=O)N=C=O + [H] (hydrogen atom); 69.5
- C-C: C=C[CH]N=C=O + [CH]=O (formyl radical); 63.2

C=CC(CC#N)N=C=O:

- C-C: [CH2]C(C=C)N=C=O + [C]#N; 120.9
- C-H: [CH]=CC(CC#N)N=C=O + [H] (hydrogen atom); 111.8
- C-H: C=[C]C(CC#N)N=C=O + [H] (hydrogen atom); 110.3
- C-H: C=CC([CH]C#N)N=C=O + [H] (hydrogen atom); 94.8
- C-C: [CH]=C (vinyl radical) + N#CC[CH]N=C=O; 94.8
- C-H: C=C[C](CC#N)N=C=O + [H] (hydrogen atom); 81.1
- C-N: C=C[CH]CC#N + [N]=C=O; 77.2
- C-C: C=C[CH]N=C=O + [CH2]C#N; 62.9

C=CC(CC)N=C=O:

- C-H: [CH]=CC(CC)N=C=O + [H] (hydrogen atom); 111.8
- C-H: C=[C]C(CC)N=C=O + [H] (hydrogen atom); 108.7
- C-H: [CH2]CC(C=C)N=C=O + [H] (hydrogen atom); 101.8
- C-H: C=CC([CH]C)N=C=O + [H] (hydrogen atom); 100.1
- C-C: [CH]=C (vinyl radical) + CC[CH]N=C=O; 94.2
- C-C: [CH2]C(C=C)N=C=O + [CH3] (methyl radical); 91.6
- C-H: C=C[C](CC)N=C=O + [H] (hydrogen atom); 79.2
- C-N: C=C[CH]CC + [N]=C=O; 78.3
- C-C: C=C[CH]N=C=O + [CH2]C (ethyl radical); 70.6

C=CC(CCO)N=C=O:

- C-H: [CH]=CC(CCO)N=C=O + [H] (hydrogen atom); 111.9
- C-H: C=[C]C(CCO)N=C=O + [H] (hydrogen atom); 108.3
- O-H: C=CC(CC[O])N=C=O + [H] (hydrogen atom); 104.7
- C-H: C=CC([CH]CO)N=C=O + [H] (hydrogen atom); 101.7
- C-O: [CH2]CC(C=C)N=C=O + [OH] (hydroxyl radical); 94.4
- C-C: [CH]=C (vinyl radical) + O=C=N[CH]CCO; 94.1
- C-H: C=CC(C[CH]O)N=C=O + [H] (hydrogen atom); 93.7
- C-C: [CH2]C(C=C)N=C=O + [CH2]O; 88.5
- C-N: C=C[CH]CCO + [N]=C=O; 78.2
- C-H: C=C[C](CCO)N=C=O + [H] (hydrogen atom); 78.1
- C-C: C=C[CH]N=C=O + [CH2]CO; 71.3

C=CC(CCl)N=C=O:

- C-H: [CH]=CC(CCl)N=C=O + [H] (hydrogen atom); 112.2
- C-H: C=[C]C(CCl)N=C=O + [H] (hydrogen atom); 110.4
- C-H: C=CC([CH]Cl)N=C=O + [H] (hydrogen atom); 99.0
- C-C: [CH]=C (vinyl radical) + O=C=N[CH]CCl; 93.4
- C-Cl: [CH2]C(C=C)N=C=O + [Cl] (chlorine atom); 86.1
- C-H: C=C[C](CCl)N=C=O + [H] (hydrogen atom); 79.2
- C-N: C=C[CH]CCl + [N]=C=O; 78.0
- C-C: C=C[CH]N=C=O + [CH2]Cl; 69.6

C=CC(N=C=O)C(=O)O:

- C-H: [CH]=CC(N=C=O)C(=O)O + [H] (hydrogen atom); 112.3
- O-H: C=CC(N=C=O)C([O])=O + [H] (hydrogen atom); 111.7
- C-H: C=[C]C(N=C=O)C(=O)O + [H] (hydrogen atom); 110.9
- C-O: C=CC([C]=O)N=C=O + [OH] (hydroxyl radical); 109.3
- C-C: [CH]=C (vinyl radical) + O=C=N[CH]C(=O)O; 85.5
- C-H: C=C[C](N=C=O)C(=O)O + [H] (hydrogen atom); 73.2
- C-N: C=C[CH]C(=O)O + [N]=C=O; 71.5
- C-C: C=C[CH]N=C=O + O=[C]O; 71.3